## Computed conformers (gas phase, atoms numbered as in the SMILES, hydrogens last, from a machine-learned potential, ±0.004 eV)

### C/N=C(\C[Si](C)(C)C)NC(C)=O

{"conformer": "1", "shape": "N2-C3-C4-Si5 97°; C3-C4-Si5-C6 -101°; N2-C3-N9-C10 -173°; C3-N9-C10-C11 -180°", "energy_above_the_lowest_ev": 0.000}
{"conformer": "2", "shape": "N2-C3-C4-Si5 -99°; C3-C4-Si5-C6 53°; N2-C3-N9-C10 1°; C3-N9-C10-C11 -2°", "energy_above_the_lowest_ev": 0.111}
{"conformer": "3", "shape": "N2-C3-C4-Si5 -99°; C3-C4-Si5-C6 174°; N2-C3-N9-C10 3°; C3-N9-C10-C11 1°", "energy_above_the_lowest_ev": 0.111}
{"conformer": "4", "shape": "N2-C3-C4-Si5 98°; C3-C4-Si5-C6 -57°; N2-C3-N9-C10 -2°; C3-N9-C10-C11 2°", "energy_above_the_lowest_ev": 0.111}

### C/N=C(/C[Si](C)(C)C)c1ccc(F)cc1

{"conformer": "1", "shape": "N2-C3-C4-Si5 105°; C3-C4-Si5-C6 -45°; N2-C3-C9-C10 127°", "energy_above_the_lowest_ev": 0.000}
{"conformer": "2", "shape": "N2-C3-C4-Si5 82°; C3-C4-Si5-C6 168°; N2-C3-C9-C10 125°", "energy_above_the_lowest_ev": 0.020}

### C/N=C(\C[Si](C)(C)C)c1ccc(F)cc1

{"conformer": "1", "shape": "N2-C3-C4-Si5 98°; C3-C4-Si5-C6 67°; N2-C3-C9-C10 155°", "energy_above_the_lowest_ev": 0.000}
{"conformer": "2", "shape": "N2-C3-C4-Si5 -97°; C3-C4-Si5-C6 -64°; N2-C3-C9-C10 -164°", "energy_above_the_lowest_ev": 0.001}
{"conformer": "3", "shape": "N2-C3-C4-Si5 98°; C3-C4-Si5-C6 -33°; N2-C3-C9-C10 -17°", "energy_above_the_lowest_ev": 0.010}
{"conformer": "4", "shape": "N2-C3-C4-Si5 91°; C3-C4-Si5-C6 -3°; N2-C3-C9-C10 3°", "energy_above_the_lowest_ev": 0.021}